Reaction thermochemistry, calculated (gas phase, 298.15 K, machine-learned potential, ±0.7 kcal/mol):

reaction	type	ΔH (kcal/mol)
CSCC(=O)C=CCF + methane, C -> C=CCF + CSCC(C)=O	exchange of groups with methane	5.5
COC(=O)COC(=O)C(C)O + methane, C -> CCOC(=O)C(C)O + methyl formate, COC=O	exchange of groups with methane	5.8
CC(C)CS(=O)(=O)NCF + chlorine, ClCl -> CC(C)(Cl)CS(=O)(=O)NCF + hydrogen chloride, Cl	chlorination of a saturated carbon	-30.2
CCC(CN)Cc1ccc(F)cc1 + chlorine, ClCl -> CC(Cl)C(CN)Cc1ccc(F)cc1 + hydrogen chloride, Cl	chlorination of a saturated carbon	-31.7
NCSC(=O)Cc1ccncc1 + chlorine, ClCl -> NCSC(=O)Cc1ccncc1Cl + hydrogen chloride, Cl	chlorination of the aromatic ring	-26.2
CC(C)N1CC(S(C)(=O)=O)CC1=O + chlorine, ClCl -> CC(CCl)N1CC(S(C)(=O)=O)CC1=O + hydrogen chloride, Cl	chlorination of a saturated carbon	-28.2